Calculated bonds broken and formed (isolated molecules, 298.15 K, bond dissociation enthalpies in kJ/mol, ±2 kJ/mol):

C=CCCCCC(N)=O + F → NC(=O)CCF + C=CCC; broken C-C in C=CCCCCC(N)=O 375.4, F-H in F 570.3; formed C-F in NC(=O)CCF 473.6, C-H in C=CCC 425.1; ΔH 945.7 - 898.7 = 47.0 kJ/mol

CC1CCC(N)CC1 + OO → NC1CCC(O)CC1 + CO; broken C-C in CC1CCC(N)CC1 374.0, O-O in OO 209.5; formed C-O in NC1CCC(O)CC1 401.6, C-O in CO 384.1; ΔH 583.5 - 785.7 = -202.2 kJ/mol